## Conformers (calculated, gas phase, atoms numbered as in the SMILES, hydrogens last, ±0.1 kcal/mol)

### C#C/C(=C/[N+](=O)[O-])C1CC1

conformer: shape, relative energy (kcal/mol)
1: C3-C4-N5-O6 177°; C2-C3-C8-C9 -33°, 0.00
2: C3-C4-N5-O6 160°; C2-C3-C8-C9 -133°, 5.43

17
C#C/C(=C/[N+](=O)[O-])C1CC1 conformer 1, 0.00 kcal/mol
C 2.6463 -0.7700 0.5103
C 1.4991 -0.4001 0.5645
C 0.1332 0.0364 0.5915
C -0.3423 0.3172 1.8211
N -1.6784 0.7672 2.1376
O -1.9074 0.9078 3.3342
O -2.4911 0.9830 1.2470
C -0.5688 0.1145 -0.7015
C 0.2195 0.4910 -1.9392
C -0.2432 -0.9138 -1.7661
H 3.6570 -1.0952 0.4802
H 0.2546 0.2165 2.7106
H -1.5856 0.4552 -0.6524
H 1.2729 0.6870 -1.8111
H -0.2907 1.1222 -2.6493
H -1.0762 -1.2630 -2.3552
H 0.5011 -1.6561 -1.5223

17
C#C/C(=C/[N+](=O)[O-])C1CC1 conformer 2, 5.43 kcal/mol
C -3.0445 -0.1024 1.3727
C -1.9377 -0.2282 0.9087
C -0.6202 -0.3258 0.3456
C -0.1573 -1.5927 0.3087
N 1.1204 -2.0477 -0.1808
O 1.4735 -3.1508 0.2196
O 1.7608 -1.3519 -0.9587
C -0.0619 0.9969 -0.0316
C 0.6214 1.3241 -1.3447
C 1.3977 1.3858 -0.0723
H -4.0197 -0.0051 1.7817
H -0.7297 -2.4119 0.7081
H -0.7105 1.7841 0.3212
H 0.3127 2.2470 -1.8105
H 0.8344 0.5034 -2.0069
H 2.1362 0.6213 0.0922
H 1.6244 2.3539 0.3469

### FC(F)(F)O[C@@H]1N[C@@H]1Cl

1: F1-C2-O5-C6 -177°; C2-O5-C6-N7 170°, 0.00
2: F1-C2-O5-C6 63°; C2-O5-C6-N7 173°, 0.12

12
FC(F)(F)O[C@@H]1N[C@@H]1Cl conformer 1, 0.00 kcal/mol
F 1.9284 2.1617 -0.6310
C 1.5240 0.9222 -0.4560
F 1.9359 0.4961 0.7375
F 2.1261 0.1478 -1.3681
O 0.1837 0.8966 -0.5817
C -0.3939 -0.3583 -0.3425
N -1.8215 -0.2923 -0.2675
C -1.0835 -0.6276 0.9353
Cl -1.1067 0.5474 2.2180
H 0.0945 -1.1669 -0.8699
H -2.2831 -1.0880 -0.6870
H -1.1038 -1.6388 1.3129

12
FC(F)(F)O[C@@H]1N[C@@H]1Cl conformer 2, 0.12 kcal/mol
F -0.2652 -2.5196 -0.1597
C 0.2203 -1.5165 -0.8970
F 1.4969 -1.3666 -0.5513
F 0.1562 -1.8597 -2.1657
O -0.4941 -0.3834 -0.7357
C -0.4720 0.1452 0.5653
N -1.0940 1.4359 0.7085
C 0.3579 1.3447 0.8084
Cl 1.3550 1.9562 -0.4837
H -0.6743 -0.5871 1.3342
H -1.3671 1.7943 -0.2009
H 0.7803 1.5568 1.7777

### C1CSCC[C@@H]2SCNC[C@H]2C1

1: C5 on C6 equatorial; C12 on C11 equatorial, 0.00
2: C5 on C6 axial; C12 on C11 axial, 6.56
3: differs in other angles, 6.75
4: differs in other angles, 7.34

### CC(=O)NCCOc1n[nH]nc1C(C)=O

1: C1-C2-N4-C5 172°; C2-N4-C5-C6 -84°; N4-C5-C6-O7 -57°; C5-C6-O7-C8 125°; C6-O7-C8-N9 51°; hydrogen bond N4-H···O15 2.11 Å, 0.00
2: C1-C2-N4-C5 175°; C2-N4-C5-C6 -101°; N4-C5-C6-O7 -57°; C5-C6-O7-C8 136°; C6-O7-C8-N9 51°; hydrogen bond N4-H···O15 2.13 Å, 0.03
3: C1-C2-N4-C5 175°; C2-N4-C5-C6 -106°; N4-C5-C6-O7 -57°; C5-C6-O7-C8 139°; C6-O7-C8-N9 50°; hydrogen bond N4-H···O15 2.14 Å, 0.03
4: C1-C2-N4-C5 174°; C2-N4-C5-C6 -90°; N4-C5-C6-O7 -58°; C5-C6-O7-C8 174°; C6-O7-C8-N9 10°, 0.32
5: C1-C2-N4-C5 -171°; C2-N4-C5-C6 84°; N4-C5-C6-O7 59°; C5-C6-O7-C8 -176°; C6-O7-C8-N9 -10°, 0.35

### CN(C)COC(=N)CP(C)C

1: C1-N2-C4-O5 -64°; N2-C4-O5-C6 180°; C4-O5-C6-N7 0°; O5-C6-C8-P9 -90°; C6-C8-P9-C10 45°, 0.00
2: C1-N2-C4-O5 -69°; N2-C4-O5-C6 104°; C4-O5-C6-N7 0°; O5-C6-C8-P9 -90°; C6-C8-P9-C10 47°, 0.86
3: C1-N2-C4-O5 -65°; N2-C4-O5-C6 177°; C4-O5-C6-N7 1°; O5-C6-C8-P9 74°; C6-C8-P9-C10 70°, 1.07
4: C1-N2-C4-O5 64°; N2-C4-O5-C6 179°; C4-O5-C6-N7 0°; O5-C6-C8-P9 130°; C6-C8-P9-C10 -170°, 1.21
5: C1-N2-C4-O5 65°; N2-C4-O5-C6 -177°; C4-O5-C6-N7 -1°; O5-C6-C8-P9 152°; C6-C8-P9-C10 -177°, 1.27

### CC(=O)Oc1coc(S(C)(=O)=O)n1

1: C1-C2-O4-C5 180°; C2-O4-C5-C6 0°; O7-C8-S9-C10 -180°, 0.00
2: C1-C2-O4-C5 -180°; C2-O4-C5-C6 -1°; O7-C8-S9-C10 174°, 0.02
3: C1-C2-O4-C5 174°; C2-O4-C5-C6 109°; O7-C8-S9-C10 -153°, 2.13
4: C1-C2-O4-C5 180°; C2-O4-C5-C6 0°; O7-C8-S9-C10 1°, 2.43